## Conformers of CSNC(=O)Nc1ccccc1 (computed, isolated molecules, atoms numbered as in the SMILES, hydrogens last, ±0.1 kcal/mol)

conformer: shape | relative energy (kcal/mol)
1: C1-S2-N3-C4 -79°; S2-N3-C4-O5 170°; N3-C4-N6-C7 -179°; C4-N6-C7-C8 -3° | 0.00
2: C1-S2-N3-C4 -69°; S2-N3-C4-O5 1°; N3-C4-N6-C7 -177°; C4-N6-C7-C8 -172° | 4.07
3: C1-S2-N3-C4 -69°; S2-N3-C4-O5 0°; N3-C4-N6-C7 2°; C4-N6-C7-C8 50° | 4.22